Computed tautomers (gas phase, 298.15 K, ±1.7 kJ/mol):

| tautomer A | tautomer B | ΔH (A to B) (kJ/mol) | ΔG (A to B) (kJ/mol) |
| --- | --- | --- | --- |
| CC(=O)NCC(C)CN(C)C | C=C(O)NCC(C)CN(C)C | 107.6 | 111.8 |
| CC(=O)NCC(C)CN(C)C | CC(O)=NCC(C)CN(C)C | 39.7 | 47.4 |
| CC(=O)Oc1ncccc1C=O | C=C(O)Oc1ncccc1C=O | 86.5 | 90.8 |
| CN(C)CN(C)C(=O)CN | CN(C)CN(C)C(O)=CN | 82.2 | 89.2 |
| CN(C)CN(C)C(=O)CN | CN(C)CN(C)C(O)C=N | 82.1 | 89.4 |
| COCC(=O)C=C(O)F | COC=C(O)C=C(O)F | 95.8 | 90.2 |
| COCC(=O)C=C(O)F | COC=C(O)CC(=O)F | 5.6 | 0.8 |
| COCC(=O)C=C(O)F | COCC(O)=CC(=O)F | -34.4 | -34.8 |
| COCC(=O)C=C(O)F | COCC(=O)CC(=O)F | -26.6 | -30.4 |
| C#CCOc1cccc(O)c1 | C#CCOC1=CC=CC(=O)C1 | 60.6 | 58.1 |
| CN(C)C(=O)CP(C)C | CN(C)C(O)=CP(C)C | 73.1 | 75.9 |
| CCC1CCC(C(C)C)CC1C(=O)O | CCC1CCC(C(C)C)CC1=C(O)O | 109.9 | 107.8 |
| C=CCC(=NO)c1ccc(OC)cc1 | C=CCC(N=O)c1ccc(OC)cc1 | 77.6 | 74.8 |
| CCc1cccc(C(=O)NCCO)c1 | CCc1cccc(C(O)=NCCO)c1 | 52.5 | 53.3 |
| O=C(Cl)Cc1ccc(Cl)cc1 | OC(Cl)=Cc1ccc(Cl)cc1 | 63.6 | 63.6 |
| Oc1cc(Cl)n[nH]1 | O=C1CC(Cl)=NN1 | -11.2 | -12.3 |
| Oc1cc(Cl)n[nH]1 | Oc1cc(Cl)[nH]n1 | -10.1 | -9.2 |
| Oc1cc(Cl)n[nH]1 | OC1=NN=C(Cl)C1 | 44.7 | 45.7 |
| Oc1cc(Cl)n[nH]1 | O=c1cc(Cl)[nH][nH]1 | 15.5 | 17.4 |
| CCNC(=O)CF | CCNC(O)=CF | 115.9 | 117.5 |
| CCNC(=O)CF | CCN=C(O)CF | 67.3 | 66.7 |